Calculated electron affinities of radicals (isolated molecules, 298.15 K, from a machine-learned potential, ±2 kJ/mol)

| radical | anion | electron affinity (kJ/mol) |
| --- | --- | --- |
| CCOC(=O)[C](N)OC | CCOC(=O)[C-](N)OC | 91 |
| CCOC(=O)[C](N)OC(C)=O | CCOC(=O)[C-](N)OC(C)=O | 121 |
| [CH2]C(=O)OC(N)C(=O)OCC | [CH2-]C(=O)OC(N)C(=O)OCC | 194 |
| CCOC(=O)[C](N)S | CCOC(=O)[C-](N)S | 126 |
| CCOC(=O)C(N)[S] | CCOC(=O)C(N)[S-] | 249 |
| CCOC(=O)[C](N)S(C)(=O)=O | CCOC(=O)[C-](N)S(C)(=O)=O | 198 |
| [CH2]S(=O)(=O)C(N)C(=O)OCC | [CH2-]S(=O)(=O)C(N)C(=O)OCC | 249 |